**Conformers of CC(C)(C)CC[C@@H](Oc1nnco1)[C@@H](F)OC(F)(F)F, computed (isolated molecules, atoms numbered as in the SMILES, hydrogens last, ±0.1 kcal/mol)**

conformer: shape | energy above the lowest (kcal/mol)
- 1: C1-C2-C5-C6 62°; C2-C5-C6-C7 -179°; C5-C6-C7-O8 66°; C6-C7-O8-C9 -118°; C7-O8-C9-N10 7° | 0.00
- 2: C1-C2-C5-C6 176°; C2-C5-C6-C7 169°; C5-C6-C7-O8 -61°; C6-C7-O8-C9 -159°; C7-O8-C9-N10 -4° | 0.81
- 3: C1-C2-C5-C6 62°; C2-C5-C6-C7 -178°; C5-C6-C7-O8 68°; C6-C7-O8-C9 -121°; C7-O8-C9-N10 5° | 0.84
- 4: C1-C2-C5-C6 -54°; C2-C5-C6-C7 93°; C5-C6-C7-O8 69°; C6-C7-O8-C9 -120°; C7-O8-C9-N10 11° | 0.91
- 5: C1-C2-C5-C6 -180°; C2-C5-C6-C7 178°; C5-C6-C7-O8 51°; C6-C7-O8-C9 58°; C7-O8-C9-N10 9° | 3.60